Distorted molecules, computed positions (Å) and forces (eV/Å, ±0.009). Atoms in the order of the SMILES, hydrogens last

COc1cnn[nH]1

Energy above the relaxed shape: 0.354 eV

Positions:
C1 -1.258 1.113 0.912
O2 0.092 0.670 1.018
C3 0.457 -0.151 0.030
C4 -0.153 -0.671 -1.084
N5 0.756 -1.472 -1.717
N6 1.785 -1.471 -1.115
N7 1.702 -0.663 0.010
H8 -1.432 1.758 1.764
H9 -1.938 0.262 0.940
H10 -1.401 1.671 -0.014
H11 -1.147 -0.531 -1.460
H12 2.448 -0.515 0.664

Forces:
C1 0.000 0.057 -0.012
O2 -0.043 -0.052 -0.096
C3 -0.079 0.022 -0.018
C4 -1.098 0.564 0.193
N5 -5.056 0.360 -2.437
N6 6.980 -0.678 3.076
N7 -0.765 -0.089 -0.566
H8 -0.008 -0.002 0.001
H9 -0.012 -0.013 -0.001
H10 0.001 -0.021 0.019
H11 -0.026 0.030 0.034
H12 0.108 -0.176 -0.193

C[S@](=O)C1=CCC[C@H]1Oc1ccccc1

Energy above the relaxed shape: 2.059 eV

Positions:
C1 1.441 3.067 0.002
S2 2.106 2.230 -1.467
O3 1.070 2.374 -2.623
C4 2.016 0.528 -0.973
C5 3.109 -0.168 -0.646
C6 2.716 -1.617 -0.303
C7 1.223 -1.680 -0.684
C8 0.760 -0.189 -0.808
O9 0.203 0.268 0.362
C10 -1.201 -0.288 0.600
C11 -1.963 -1.007 -0.285
C12 -3.231 -1.338 0.045
C13 -3.809 -0.803 1.187
C14 -3.175 -0.022 2.041
C15 -1.786 0.302 1.727
H16 2.040 2.882 0.823
H17 0.384 2.586 0.160
H18 1.343 4.028 -0.252
H19 4.133 0.201 -0.552
H20 2.694 -1.714 0.894
H21 3.350 -2.328 -0.616
H22 0.531 -2.194 -0.072
H23 1.198 -2.083 -1.701
H24 0.050 0.040 -1.638
H25 -1.446 -1.406 -1.206
H26 -3.828 -1.932 -0.586
H27 -4.899 -1.160 1.448
H28 -3.576 0.301 2.964
H29 -1.219 0.920 2.397

Forces:
C1 -3.396 -4.648 -0.989
S2 -1.251 0.263 -2.101
O3 1.626 -0.160 2.288
C4 1.542 1.321 0.161
C5 -0.156 -1.206 0.223
C6 -2.763 3.428 4.951
C7 0.817 1.158 -2.472
C8 -0.584 -1.279 -1.457
O9 -3.861 -1.240 1.889
C10 2.269 3.639 1.194
C11 2.691 -1.247 -2.189
C12 -0.875 0.575 0.431
C13 -4.665 -2.940 -0.554
C14 4.492 1.730 0.477
C15 -1.593 -1.158 0.202
H16 1.320 -0.314 1.609
H17 1.963 1.027 -0.137
H18 -0.193 3.664 -0.851
H19 -0.420 -0.040 -0.294
H20 0.531 0.282 -2.298
H21 1.985 -2.574 -1.524
H22 -0.237 -0.785 0.820
H23 -0.338 -0.213 0.071
H24 0.569 -0.461 0.247
H25 -0.966 0.436 1.047
H26 -0.441 -0.662 -0.691
H27 2.181 0.844 -0.628
H28 -0.477 0.428 0.580
H29 0.231 0.133 -0.003